# Geometry, computed (gas phase, Å, at the energy minimum)

22
C9H9ClO2S
H -0.9840 2.9249 0.7340
C -0.8210 -1.5242 -0.6737
C -1.2026 2.5933 -0.2768
C 1.4443 3.2417 -0.6891
C -0.3086 0.5861 0.5960
O -1.0803 1.1640 -0.3427
C -0.2123 -0.8864 0.4059
C -0.6865 -2.8989 -0.7982
H 2.1399 3.8376 -1.2749
H 0.9771 -1.0948 2.1668
H 0.1284 -4.7109 -0.0014
C 0.5173 -1.6170 1.3411
S -0.1720 3.4416 -1.4628
H 1.2067 -3.5637 1.9170
C 0.0394 -3.6421 0.1241
H -2.2309 2.8159 -0.5446
O 0.2427 1.1859 1.4852
C 0.6405 -2.9918 1.1964
Cl -1.4410 -3.7061 -2.1298
H 1.4264 3.6031 0.3353
H -1.3854 -0.9609 -1.3997
H 1.7618 2.2029 -0.7081

Structure: CSCOC(=O)c1cccc(Cl)c1

26
C10H11NO3S
H 1.8541 -0.9611 2.8339
H -3.1089 3.0662 0.0153
H 0.6883 0.1464 -1.2067
H 0.7976 -0.5204 -3.3794
C -0.6027 0.8241 0.3561
C -0.7528 1.5822 -1.9282
H 1.4457 0.4717 -4.6952
O 1.7837 -3.9095 1.8935
S -0.2670 1.6329 -3.6155
O 1.0354 -0.7553 0.9426
C -1.8271 2.4023 -1.5605
H 1.9261 0.8185 -3.0261
H -2.0062 1.6424 1.7446
O -0.3218 -0.0126 2.5716
C 1.1647 -2.8970 2.1581
C -0.1402 0.7906 -0.9617
N -0.0744 -2.8875 2.6967
H -2.3040 3.0200 -2.3102
C -1.6707 1.6372 0.7185
H 2.7512 -1.6806 1.4612
C 1.7756 -1.5229 1.9043
C 0.0283 -0.0049 1.4121
H -0.5056 -3.7692 2.9046
C 1.1102 0.4822 -3.6614
H -0.5005 -2.0227 2.9823
C -2.2793 2.4272 -0.2505

Structure: CSc1cccc(C(=O)OCC(N)=O)c1

29
C12H14O2S
C -0.2640 -0.6494 1.9941
O 0.1332 -1.4912 -0.6559
H -0.6215 -3.1662 3.4169
C 1.3051 -0.0158 -2.5058
C -1.5361 -2.6909 3.7631
H -1.4006 1.6889 -3.8570
H -0.7360 -0.5832 -3.0436
C -0.4613 -0.1830 3.2887
H 0.2896 2.2896 -3.5470
C 0.1953 0.4398 -4.7727
H 1.6593 -1.0439 -2.4663
C 0.7201 1.4708 1.3577
H -0.4884 -0.0253 -5.4651
H 1.1939 0.5933 -5.1551
S -1.1899 -1.1292 4.5780
H -0.2147 1.4893 4.6183
C 0.5205 1.9349 2.6549
H 0.8235 2.9374 2.9219
C 0.5027 -0.3882 -0.3290
C -0.3480 1.4589 -3.8119
H 2.0831 0.6261 -2.9142
H -0.5503 -1.6449 1.6919
C 0.0542 0.1010 -3.3147
H 1.1752 2.0976 0.6071
H -2.0008 -3.3186 4.5194
O 1.1239 0.4628 -1.1574
C 0.3245 0.1772 1.0358
C -0.0634 1.1208 3.6121
H -2.2290 -2.5585 2.9357

Structure: CSc1cccc(C(=O)OCC2CC2)c1

24
C9H9NO4S
H 1.1739 -3.5734 -0.5241
H 0.7045 -3.6337 1.1979
C -2.5705 -1.4122 -0.5632
O 3.3657 4.1018 -0.3780
H -3.7125 0.3724 -0.8348
O 0.4149 2.4330 0.3939
H 0.6152 -5.0918 0.1965
S -1.2192 -3.7214 -0.2564
C -0.4670 0.2592 0.0936
H 0.7000 -1.4998 0.3659
O 2.1426 2.7279 -1.5392
C -1.6976 0.8124 -0.2424
H -3.3930 -2.0663 -0.8210
H 1.1268 4.2603 0.8349
N 2.4122 3.3594 -0.5398
C 1.4948 3.2570 0.6594
H -1.8287 1.8828 -0.2508
C -1.3288 -1.9698 -0.2277
O 1.7796 0.6859 0.7802
C -0.2765 -1.1244 0.1017
C -2.7491 -0.0386 -0.5698
C 0.6979 1.0939 0.4549
C 0.4923 -4.0118 0.2007
H 2.1226 2.8974 1.4676

Structure: CSc1cccc(C(=O)OC[N+](=O)[O-])c1

33
C13H18O2
C -1.3912 0.1978 5.2966
C -0.6856 -0.2693 2.9270
H -2.4330 -0.1103 5.3905
H -0.8161 0.7628 -2.6105
H -1.0963 3.4368 1.9524
H 1.4335 -1.1869 -4.8828
H -0.1183 -2.1137 -1.6507
C 0.0041 -0.8980 0.6443
C -0.9819 2.3956 2.2185
C -1.2353 1.9825 3.5218
C 1.2812 -1.6556 -3.9105
C 0.6449 -1.3390 -1.5663
H -0.5569 -1.3145 3.1744
H 1.6314 1.2077 -2.0084
H -1.2531 -0.7315 -3.4441
H 2.8647 0.0143 -2.4258
H 2.0837 0.9574 -3.6977
H -0.7694 -0.6505 5.5761
H 0.5281 -2.4362 -4.0268
O 0.1409 -2.0677 0.9096
H -0.3442 0.5202 -4.2955
H -1.2174 1.0013 6.0098
C -0.4299 0.1377 1.6197
H -0.3732 1.7861 0.2465
C -1.0923 0.6452 3.8938
H -1.5447 2.7083 4.2630
C 1.9192 0.4569 -2.7428
H 2.2187 -2.1275 -3.6130
H 1.5711 -1.8098 -1.2339
C -0.5779 1.4759 1.2597
O 0.2287 -0.3869 -0.5751
C -0.4734 0.0238 -3.3332
C 0.8399 -0.6127 -2.8866

Structure: Cc1cccc(C(=O)OCC(C)(C)C)c1

30
C12H16O2
H 2.2924 1.7573 -4.3972
C 2.1525 2.5401 -3.6510
H -1.2072 -3.8037 1.4493
H -2.1682 -1.8252 0.2706
H -3.6911 -3.2456 1.6448
H 2.9903 3.2299 -3.7330
H 4.0488 1.0894 0.3566
C -0.5673 0.5526 0.0168
C 3.2170 1.7806 -1.4951
C 0.8492 1.5392 -1.7446
C -0.9779 -2.7895 1.7751
H -3.3782 -2.2268 3.0468
C -2.0828 -1.8282 1.3593
C -3.4235 -2.2369 1.9558
H 1.8599 0.3623 1.2725
H -0.0189 -2.5027 1.3473
H -2.5584 0.2751 1.4943
C 0.7731 0.9693 -0.4754
H -4.2213 -1.5635 1.6427
H -0.0650 1.6578 -2.3107
C -1.7685 -0.4094 1.7973
O -0.5170 0.0537 1.2626
O -1.5850 0.6505 -0.6255
H 1.2398 3.0766 -3.9024
C 3.1483 1.2109 -0.2284
H -0.8734 -2.8025 2.8621
C 2.0698 1.9508 -2.2712
H 4.1739 2.1010 -1.8867
H -1.6375 -0.3649 2.8781
C 1.9261 0.8019 0.2892

Structure: Cc1cccc(C(=O)OCC(C)C)c1